**Computed tautomers (gas phase, 298.15 K, machine-learned potential, ±0.7 kcal/mol)**

{"tautomer_a": "O=C(CCc1ccccc1)OCC(F)(F)F", "tautomer_b": "OC(=CCc1ccccc1)OCC(F)(F)F", "delta_h_a_to_b_kcal_per_mol": 25.9, "delta_g_a_to_b_kcal_per_mol": 25.5, "b_at_equilibrium": "<1"}